**Electron affinities of radicals, calculated (gas phase, 298.15 K, ±2 kJ/mol)**

radical: anion; electron affinity (kJ/mol)
CN(C)[C](C#N)C[SiH3]: CN(C)[C-](C#N)C[SiH3]; 116.6
COC(=O)[C](C#N)CNC(C)=O: COC(=O)[C-](C#N)CNC(C)=O; 296.0
COC(=O)C(C#N)C[N]C(C)=O: COC(=O)C(C#N)C[N-]C(C)=O; 328.5
[CH2]C(=O)NCC(C#N)C(=O)OC: [CH2-]C(=O)NCC(C#N)C(=O)OC; 197.5
COC(=O)[CH]C(C#N)CCO: COC(=O)[CH-]C(C#N)CCO; 228.3
COC(=O)C[C](C#N)CCO: COC(=O)C[C-](C#N)CCO; 174.0
COC(=O)CC(C#N)CC[O]: COC(=O)CC(C#N)CC[O-]; 253.1
COC(=O)[CH]C(C)C#N: COC(=O)[CH-]C(C)C#N; 215.2
COC(=O)C[C](C)C#N: COC(=O)C[C-](C)C#N; 147.3
COC[C](C#N)C(=O)OC: COC[C-](C#N)C(=O)OC; 275.3
COC[C](C#N)CC(=O)OC: COC[C-](C#N)CC(=O)OC; 179.2
COCC(C#N)[CH]C(=O)OC: COCC(C#N)[CH-]C(=O)OC; 207.8
COC[C](C)C#N: COC[C-](C)C#N; 156.4
COCC[C](C#N)CCO: COCC[C-](C#N)CCO; 142.2
COCCC(C#N)CC[O]: COCCC(C#N)CC[O-]; 219.7
COCC[C](N)C#N: COCC[C-](N)C#N; 87.3
COCCC([NH])C#N: COCCC([NH-])C#N; 161.7
COc1ccc(C[C](N)C#N)cc1: COc1ccc(C[C-](N)C#N)cc1; 103.0
COc1ccc(CC([NH])C#N)cc1: COc1ccc(CC([NH-])C#N)cc1; 176.0
CP(C)C[C](C#N)c1cccs1: CP(C)C[C-](C#N)c1cccs1; 184.0